**Molecules in contact (computed, isolated molecules, best geometry found, against the relaxed molecules far apart, ±0.1 kcal/mol)**

pair: binding energy (kcal/mol), closest contact
N#CCC#N with CN(C)C: 7.5, H···N 2.12 Å
CCN(C)C with c1cc[nH]c1: 8.5, N···H 1.95 Å
N=C=NCCF with CCl: 4.4, F···H 2.39 Å
C=CC(=C)O with CC(C)=O: 8.4, H···O 1.83 Å
c1cc[nH]c1 with CNC(C)=O: 8.7, H···O 1.91 Å
C=CBr with c1ccsc1: 3.4, H···C 2.70 Å